Calculated positions (Å), a relaxed molecule. Atoms in the order of the SMILES, hydrogens last

**C=C(CO/C=C/c1ccc([N+](=O)[O-])cc1)C(F)F**

Bonds of each atom but hydrogen, with their lengths:
C1: C2 1.329, H19 1.081, H20 1.079
C2: C1 1.329, C3 1.497, C16 1.492
C3: C2 1.497, O4 1.415, H21 1.093, H22 1.094
O4: C3 1.415, C5 1.348
C5: O4 1.348, C6 1.341, H23 1.080
C6: C5 1.341, C7 1.464, H24 1.081
C7: C6 1.464, C8 1.402, C15 1.400
C8: C7 1.402, C9 1.384, H25 1.081
C9: C8 1.384, C10 1.388, H26 1.078
C10: C9 1.388, N11 1.465, C14 1.385
N11: C10 1.465, O12 1.224, O13 1.222
O12: N11 1.224
O13: N11 1.222
C14: C10 1.385, C15 1.386, H27 1.078
C15: C7 1.400, C14 1.386, H28 1.082
C16: C2 1.492, F17 1.363, F18 1.363, H29 1.088
F17: C16 1.363
F18: C16 1.363

atom  x (Å)   y (Å)   z (Å)
C1    -2.229  -4.206  -0.913
C2    -2.546  -2.964  -1.264
C3    -1.759  -1.744  -0.900
O4    -0.606  -2.136  -0.180
C5    0.220   -1.144  0.209
C6    0.062   0.173   0.011
C7    1.020   1.174   0.484
C8    2.352   0.866   0.793
C9    3.220   1.837   1.262
C10   2.754   3.136   1.407
N11   3.670   4.168   1.898
O12   4.817   3.831   2.160
O13   3.235   5.304   2.017
C14   1.452   3.487   1.091
C15   0.596   2.500   0.628
C16   -3.768  -2.711  -2.081
F17   -4.603  -1.849  -1.434
F18   -3.436  -2.107  -3.257
H19   -2.853  -5.036  -1.213
H20   -1.349  -4.414  -0.325
H21   -2.371  -1.075  -0.290
H22   -1.468  -1.203  -1.805
H23   1.066   -1.551  0.743
H24   -0.823  0.552   -0.481
H25   2.723   -0.139  0.649
H26   4.246   1.609   1.502
H27   1.128   4.508   1.209
H28   -0.426  2.757   0.383
H29   -4.323  -3.619  -2.308